## Conformers, calculated (gas phase, atoms numbered as in the SMILES, hydrogens last, machine-learned potential, ±0.1 kcal/mol)

### CC[C@@H](O)[C@H](N[C@H]1NCCO1)c1cnsc1C#N

{"conformer": "1", "shape": "C1-C2-C3-O4 60°; C2-C3-O4-H25 164°; C2-C3-C5-N6 -174°; C3-C5-N6-C7 168°; C5-N6-C7-N8 -178°; hydrogen bond O4-H···N6 2.15 Å", "delta_e_kcal_per_mol": 0.00}
{"conformer": "2", "shape": "C1-C2-C3-O4 176°; C2-C3-O4-H25 66°; C2-C3-C5-N6 -56°; C3-C5-N6-C7 -83°; C5-N6-C7-N8 87°; hydrogen bond O4-H···N8 1.88 Å", "delta_e_kcal_per_mol": 0.44}
{"conformer": "3", "shape": "C1-C2-C3-O4 56°; C2-C3-O4-H25 147°; C2-C3-C5-N6 176°; C3-C5-N6-C7 119°; C5-N6-C7-N8 -64°; hydrogen bond O4-H···N8 2.06 Å", "delta_e_kcal_per_mol": 1.17}
{"conformer": "4", "shape": "C1-C2-C3-O4 59°; C2-C3-O4-H25 161°; C2-C3-C5-N6 -174°; C3-C5-N6-C7 162°; C5-N6-C7-N8 -55°; hydrogen bond O4-H···N6 2.14 Å", "delta_e_kcal_per_mol": 1.25}

### CS(=O)(=O)c1cccc(S(=O)(=O)NCF)c1

{"conformer": "1", "shape": "C1-S2-C5-C6 -96°; C8-C9-S10-O11 22°; C9-S10-N13-C14 77°; S10-N13-C14-F15 -77°", "delta_e_kcal_per_mol": 0.00}
{"conformer": "2", "shape": "C1-S2-C5-C6 96°; C8-C9-S10-O11 150°; C9-S10-N13-C14 -76°; S10-N13-C14-F15 80°", "delta_e_kcal_per_mol": 0.09}
{"conformer": "3", "shape": "C1-S2-C5-C6 92°; C8-C9-S10-O11 -159°; C9-S10-N13-C14 72°; S10-N13-C14-F15 -80°", "delta_e_kcal_per_mol": 0.49}
{"conformer": "4", "shape": "C1-S2-C5-C6 -90°; C8-C9-S10-O11 -18°; C9-S10-N13-C14 -73°; S10-N13-C14-F15 79°", "delta_e_kcal_per_mol": 0.86}